**Computed bond dissociation enthalpy by substituent (gas phase, 298.15 K, ±3 kJ/mol)**

| substituent | molecule | product | bond dissociation enthalpy (kJ/mol) |
| --- | --- | --- | --- |
| tert-butyl | CC(C)(C)C(O)(O)Cc1ccc(N)cc1 | CC(C)(C)[C](O)Cc1ccc(N)cc1 + [OH] | 416 |
| 4-methylphenyl | Cc1ccc(C(O)(O)Cc2ccc(N)cc2)cc1 | Cc1ccc([C](O)Cc2ccc(N)cc2)cc1 + [OH] | 375 |
| carboxy | Nc1ccc(CC(O)(O)C(=O)O)cc1 | Nc1ccc(C[C](O)C(=O)O)cc1 + [OH] | 357 |
| acetamido | CC(=O)NC(O)(O)Cc1ccc(N)cc1 | CC(=O)N[C](O)Cc1ccc(N)cc1 + [OH] | 408 |
| isopropyl | CC(C)C(O)(O)Cc1ccc(N)cc1 | CC(C)[C](O)Cc1ccc(N)cc1 + [OH] | 419 |
| dimethylphosphino | CP(C)C(O)(O)Cc1ccc(N)cc1 | CP(C)[C](O)Cc1ccc(N)cc1 + [OH] | 395 |
| cyano | N#CC(O)(O)Cc1ccc(N)cc1 | N#C[C](O)Cc1ccc(N)cc1 + [OH] | 374 |
| oxiranyl | Nc1ccc(CC(O)(O)C2CO2)cc1 | Nc1ccc(C[C](O)C2CO2)cc1 + [OH] | 411 |

| substituent | molecule | product | bond dissociation enthalpy (kJ/mol) |
| --- | --- | --- | --- |
| trimethylsilyl | C[Si](C)(C)C(N)C(=O)NCOC(F)(F)F | C[Si](C)(C)C(N)C(=O)[N]COC(F)(F)F + [H] | 476 |
| cyanomethyl | N#CCC(N)C(=O)NCOC(F)(F)F | N#CCC(N)C(=O)[N]COC(F)(F)F + [H] | 470 |
| vinyl | C=CC(N)C(=O)NCOC(F)(F)F | C=CC(N)C(=O)[N]COC(F)(F)F + [H] | 472 |
| H | NCC(=O)NCOC(F)(F)F | NCC(=O)[N]COC(F)(F)F + [H] | 471 |
| formyl | NC(C=O)C(=O)NCOC(F)(F)F | NC(C=O)C(=O)[N]COC(F)(F)F + [H] | 477 |
| carbamoyl | NC(=O)C(N)C(=O)NCOC(F)(F)F | NC(=O)C(N)C(=O)[N]COC(F)(F)F + [H] | 474 |